Reaction thermochemistry, computed (gas phase, 298.15 K, machine-learned potential, ±0.6 kcal/mol)

| reaction | ΔH (kcal/mol) | Gibbs energy of reaction (kcal/mol) |
| --- | --- | --- |
| CP(C)C1CCCS1 + ClCl → CP(C)C1CC(Cl)CS1 + Cl | -30.4 | -29.8 |
| CP(C)C1CCCS1 + OO → CP(C)C1CCCS1=O + O | -51.4 | -50.1 |
| CP(C)C1CCCS1 + ClCl → CP(CCl)C1CCCS1 + Cl | -27.5 | -26.8 |
| CP(C)C1CCNCO1 + ClCl → CP(C)C1(Cl)CCNCO1 + Cl | -34.0 | -33.1 |
| CP(C)C1CCNCO1 + ClCl → CP(C)C1OCNCC1Cl + Cl | -30.1 | -29.3 |
| CP(C)C1CCNS1 + ClCl → CP(C)C1(Cl)CCNS1 + Cl | -29.9 | -28.9 |
| CP(C)C1CCNS1 + ClCl → CP(C)C1CC(Cl)NS1 + Cl | -30.1 | -29.5 |
| CP(C)C1CCOC1 + ClCl → CP(C)C1(Cl)CCOC1 + Cl | -31.5 | -30.8 |
| CP(C)C1CCOC1 + ClCl → CP(C)C1COC(Cl)C1 + Cl | -35.7 | -35.2 |
| CP(C)C1CCOCC1 + ClCl → CP(C)C1CCOCC1Cl + Cl | -30.0 | -29.1 |
| CP(C)C1CCOCC1 + ClCl → CP(CCl)C1CCOCC1 + Cl | -27.7 | -26.9 |
| CP(C)C1SC1F + OO → CP(C)C1C(F)S1=O + O | -45.3 | -44.3 |
| CP(C)C1SC1F + ClCl → CP(C)C1SC1(F)Cl + Cl | -26.0 | -25.3 |
| CP(C)C1SC1F + ClCl → CP(C)C1(Cl)SC1F + Cl | -26.6 | -25.8 |
| CP(C)N1CCCOC1 + ClCl → CP(C)N1COCCC1Cl + Cl | -34.6 | -34.4 |
| CP(C)N1CCCOC1 + ClCl → CP(C)N1CCCOC1Cl + Cl | -36.6 | -36.3 |
| CP(C)Nc1ncco1 + ClCl → CP(C)Nc1ncc(Cl)o1 + Cl | -25.2 | -24.6 |
| CP(C)Nc1ncco1 + ClCl → CP(CCl)Nc1ncco1 + Cl | -26.1 | -25.4 |
| CP(C)Nc1ncco1 + O[N+](=O)[O-] → CP(C)Nc1nc([N+](=O)[O-])co1 + O | -26.3 | -25.0 |
| CP(C)Nc1ncco1 + O[N+](=O)[O-] → CP(C)Nc1ncc([N+](=O)[O-])o1 + O | -24.8 | -23.3 |
| CP(C)Nc1ncco1 + ClCl → CP(C)Nc1nc(Cl)co1 + Cl | -27.0 | -26.6 |
| CP(C)OC1CCOC1 + ClCl → CP(C)OC1CCOC1Cl + Cl | -33.8 | -33.0 |
| CP(C)OC1CCOC1 + ClCl → CP(C)OC1COC(Cl)C1 + Cl | -33.9 | -33.0 |
| CP(C)Oc1ncno1 + ClCl → CP(C)Oc1nc(Cl)no1 + Cl | -26.1 | -25.5 |
| CP(C)Oc1ncno1 + ClCl → CP(CCl)Oc1ncno1 + Cl | -25.1 | -24.1 |
| CP(C)Oc1ncno1 + O[N+](=O)[O-] → CP(C)Oc1nc([N+](=O)[O-])no1 + O | -18.7 | -17.4 |
| CP(C)Oc1nnns1 + ClCl → CP(CCl)Oc1nnns1 + Cl | -25.3 | -24.2 |